A relaxed molecule, calculated positions (Å). Atoms in no particular order

H1: at (-1.242, -0.229, 0.855)
C2: at (0.086, 0.970, -0.371)
H3: at (-0.053, 1.863, 0.234)
N4: at (0.054, -2.451, -0.943)
Br5: at (0.922, -0.344, 2.028)
H6: at (1.113, 0.936, -0.723)
C7: at (-0.065, -1.494, -0.305)
H8: at (-0.582, 1.013, -1.230)
C9: at (-0.232, -0.262, 0.456)

Bonds of each atom but hydrogen, with their lengths:
C2: H3 1.088, H6 1.086, H8 1.089, C9 1.518
N4: C7 1.156
Br5: C9 1.952
C7: N4 1.156, C9 1.458
C9: H1 1.086, C2 1.518, Br5 1.952, C7 1.458

Triple bond: N4#C7

C9 [C@H]: H1, Br5, C7 anticlockwise seen from C2

SMILES: C[C@H](Br)C#N

Atoms in the order of the SMILES: C2, C9, Br5, C7, N4